Enthalpies of homolysis (computed, gas phase, 298.15 K, machine-learned potential, ±0.5 kcal/mol)

**Cc1ccc(CC(F)CN)cc1**

bond: radicals formed | enthalpy of homolysis (kcal/mol)
- C-C: methyl radical, [CH3] + NCC(F)Cc1cc[c]cc1 | 103.5
- C-C: Cc1cc[c]cc1 + [CH2]C(F)CN | 104.1
- C-C: [CH2]c1ccc(C)cc1 + NC[CH]F | 80.0
- C-F: Cc1ccc(C[CH]CN)cc1 + fluorine atom, [F] | 115.7
- C-C: Cc1ccc(C[CH]F)cc1 + [CH2]N | 85.5
- C-N: [CH2]C(F)Cc1ccc(C)cc1 + amino radical, [NH2] | 87.3
- C-H: [CH2]c1ccc(CC(F)CN)cc1 + hydrogen atom, [H] | 88.9
- C-H: Cc1[c]cc(CC(F)CN)cc1 + hydrogen atom, [H] | 111.9
- C-H: Cc1c[c]c(CC(F)CN)cc1 + hydrogen atom, [H] | 111.9
- C-H: Cc1ccc([CH]C(F)CN)cc1 + hydrogen atom, [H] | 90.5
- C-H: Cc1ccc(C[C](F)CN)cc1 + hydrogen atom, [H] | 98.6
- C-H: Cc1ccc(CC(F)[CH]N)cc1 + hydrogen atom, [H] | 91.8
- N-H: Cc1ccc(CC(F)C[NH])cc1 + hydrogen atom, [H] | 100.2

**CC#CC(C)C(=O)O**

- C-C: methyl radical, [CH3] + [C]#CC(C)C(=O)O | 126.2
- C-C: [C]#CC + C[CH]C(=O)O | 114.1
- C-C: CC#C[CH]C(=O)O + methyl radical, [CH3] | 73.5
- C-C: CC#C[CH]C + O=[C]O | 78.2
- C-O: CC#CC(C)[C]=O + hydroxyl radical, [OH] | 108.9
- C-H: [CH2]C#CC(C)C(=O)O + hydrogen atom, [H] | 91.2
- C-H: CC#C[C](C)C(=O)O + hydrogen atom, [H] | 81.2
- C-H: [CH2]C(C#CC)C(=O)O + hydrogen atom, [H] | 103.6
- O-H: CC#CC(C)C([O])=O + hydrogen atom, [H] | 109.1

**CCOCC1CCCC1C(=O)O**

- C-C: methyl radical, [CH3] + [CH2]OCC1CCCC1C(=O)O | 89.2
- C-O: ethyl radical, [CH2]C + [O]CC1CCCC1C(=O)O | 87.3
- C-O: CC[O] + [CH2]C1CCCC1C(=O)O | 88.5
- C-C: [CH2]OCC + O=C(O)C1[CH]CCC1 | 86.2
- C-C: CCOCC1[CH]CCC1 + O=[C]O | 91.9
- C-O: CCOCC1CCCC1[C]=O + hydroxyl radical, [OH] | 111.1
- C-H: [CH2]COCC1CCCC1C(=O)O + hydrogen atom, [H] | 102.9
- C-H: C[CH]OCC1CCCC1C(=O)O + hydrogen atom, [H] | 96.3
- C-H: CCO[CH]C1CCCC1C(=O)O + hydrogen atom, [H] | 96.7
- C-H: CCOC[C]1CCCC1C(=O)O + hydrogen atom, [H] | 96.2
- C-H: CCOCC1[CH]CCC1C(=O)O + hydrogen atom, [H] | 99.3
- C-H: CCOCC1C[CH]CC1C(=O)O + hydrogen atom, [H] | 98.8
- C-H: CCOCC1CC[CH]C1C(=O)O + hydrogen atom, [H] | 98.7
- C-H: CCOCC1CCC[C]1C(=O)O + hydrogen atom, [H] | 90.5
- O-H: CCOCC1CCCC1C([O])=O + hydrogen atom, [H] | 110.7

**CCC(CCC(C)=O)(OC)OC**

- C-C: methyl radical, [CH3] + [CH2]C(CCC(C)=O)(OC)OC | 91.1
- C-C: ethyl radical, [CH2]C + CO[C](CCC(C)=O)OC | 86.4
- C-C: CC[C](OC)OC + [CH2]CC(C)=O | 87.8
- C-C: [CH2]C(CC)(OC)OC + [CH2]C(C)=O | 85.2
- C-C: [CH2]CC(CC)(OC)OC + acetyl radical, C[C]=O | 83.2
- C-C: CCC(CC[C]=O)(OC)OC + methyl radical, [CH3] | 85.0
- C-O: CC[C](CCC(C)=O)OC + methoxy radical, C[O] | 89.7
- C-O: CCC([O])(CCC(C)=O)OC + methyl radical, [CH3] | 83.0
- C-H: [CH2]CC(CCC(C)=O)(OC)OC + hydrogen atom, [H] | 101.6
- C-H: C[CH]C(CCC(C)=O)(OC)OC + hydrogen atom, [H] | 98.4
- C-H: CCC([CH]CC(C)=O)(OC)OC + hydrogen atom, [H] | 99.6
- C-H: CCC(C[CH]C(C)=O)(OC)OC + hydrogen atom, [H] | 91.4
- C-H: [CH2]C(=O)CCC(CC)(OC)OC + hydrogen atom, [H] | 96.9
- C-H: [CH2]OC(CC)(CCC(C)=O)OC + hydrogen atom, [H] | 96.8

**COP(OC)OCC(=O)O**

- C-O: methyl radical, [CH3] + COP([O])OCC(=O)O | 58.6
- O-P: methoxy radical, C[O] + CO[P]OCC(=O)O | 95.8
- O-P: CO[P]OC + [O]CC(=O)O | 97.3
- C-O: COP([O])OC + [CH2]C(=O)O | 53.0
- C-C: [CH2]OP(OC)OC + O=[C]O | 89.3
- C-O: COP(OC)OC[C]=O + hydroxyl radical, [OH] | 108.7
- C-H: [CH2]OP(OC)OCC(=O)O + hydrogen atom, [H] | 99.1
- C-H: COP(OC)O[CH]C(=O)O + hydrogen atom, [H] | 89.8
- O-H: COP(OC)OCC([O])=O + hydrogen atom, [H] | 110.4

**COC(O)(CC(C)=O)c1ccc(C)cc1**

- C-O: methyl radical, [CH3] + CC(=O)CC([O])(O)c1ccc(C)cc1 | 86.9
- C-O: methoxy radical, C[O] + CC(=O)C[C](O)c1ccc(C)cc1 | 79.9
- C-O: CO[C](CC(C)=O)c1ccc(C)cc1 + hydroxyl radical, [OH] | 92.7
- C-C: CO[C](O)c1ccc(C)cc1 + [CH2]C(C)=O | 77.5
- C-C: [CH2]C(O)(OC)c1ccc(C)cc1 + acetyl radical, C[C]=O | 87.9
- C-C: COC(O)(C[C]=O)c1ccc(C)cc1 + methyl radical, [CH3] | 86.4
- C-C: CO[C](O)CC(C)=O + Cc1cc[c]cc1 | 102.1
- C-C: COC(O)(CC(C)=O)c1cc[c]cc1 + methyl radical, [CH3] | 103.4
- C-H: [CH2]OC(O)(CC(C)=O)c1ccc(C)cc1 + hydrogen atom, [H] | 97.6
- O-H: COC([O])(CC(C)=O)c1ccc(C)cc1 + hydrogen atom, [H] | 110.9
- C-H: COC(O)([CH]C(C)=O)c1ccc(C)cc1 + hydrogen atom, [H] | 96.4
- C-H: [CH2]C(=O)CC(O)(OC)c1ccc(C)cc1 + hydrogen atom, [H] | 96.4
- C-H: COC(O)(CC(C)=O)c1[c]cc(C)cc1 + hydrogen atom, [H] | 112.7
- C-H: COC(O)(CC(C)=O)c1c[c]c(C)cc1 + hydrogen atom, [H] | 112.5
- C-H: [CH2]c1ccc(C(O)(CC(C)=O)OC)cc1 + hydrogen atom, [H] | 89.5

**CC(=O)CNS(=O)(=O)CN**

- C-C: methyl radical, [CH3] + NCS(=O)(=O)NC[C]=O | 88.4
- C-C: acetyl radical, C[C]=O + [CH2]NS(=O)(=O)CN | 80.8
- C-N: [CH2]C(C)=O + [NH]S(=O)(=O)CN | 84.5
- N-S: CC(=O)C[NH] + NC[S](=O)=O | 74.0
- C-S: CC(=O)CN[S](=O)=O + [CH2]N | 70.2
- C-N: [CH2]S(=O)(=O)NCC(C)=O + amino radical, [NH2] | 90.9
- C-H: [CH2]C(=O)CNS(=O)(=O)CN + hydrogen atom, [H] | 98.1
- C-H: CC(=O)[CH]NS(=O)(=O)CN + hydrogen atom, [H] | 84.1
- N-H: CC(=O)C[N]S(=O)(=O)CN + hydrogen atom, [H] | 104.6
- C-H: CC(=O)CNS(=O)(=O)[CH]N + hydrogen atom, [H] | 93.0
- N-H: CC(=O)CNS(=O)(=O)C[NH] + hydrogen atom, [H] | 103.9

**CSC1CCCC(C(F)(F)F)C1**

- C-S: methyl radical, [CH3] + FC(F)(F)C1CCCC([S])C1 | 73.9
- C-S: C[S] + FC(F)(F)C1C[CH]CCC1 | 72.5
- C-C: CSC1C[CH]CCC1 + F[C](F)F | 100.7
- C-F: CSC1CCCC([C](F)F)C1 + fluorine atom, [F] | 127.8
- C-H: [CH2]SC1CCCC(C(F)(F)F)C1 + hydrogen atom, [H] | 93.7
- C-H: CS[C]1CCCC(C(F)(F)F)C1 + hydrogen atom, [H] | 92.5
- C-H: CSC1[CH]CCC(C(F)(F)F)C1 + hydrogen atom, [H] | 98.3
- C-H: CSC1C[CH]CC(C(F)(F)F)C1 + hydrogen atom, [H] | 99.3
- C-H: CSC1CC[CH]C(C(F)(F)F)C1 + hydrogen atom, [H] | 100.0
- C-H: CSC1CCC[C](C(F)(F)F)C1 + hydrogen atom, [H] | 99.6
- C-H: CSC1[CH]C(C(F)(F)F)CCC1 + hydrogen atom, [H] | 98.7